## Geometry and vibrations (computed, isolated molecules, Å, at the energy minimum)

### C#Cc1c[nH]c(NC(=O)[C@@H]2CCNC[C@@H]3CCS[C@H]3C2)c1, C16H21N3OS

Harmonic vibrations (cm^-1): 26, 36, 40, 75, 91, 98, 110, 142, 167, 175, 179, 208, 245, 251, 289, 302, 332, 344, 368, 376, 400, 424, 455, 483, 493, 524, 528, 570, 582, 590, 614, 616, 658, 659, 690, 696, 704, 713, 727, 744, 752, 787, 816, 829, 854, 867, 897, 932, 950, 956, 989, 993, 1002, 1020, 1037, 1050, 1065, 1090, 1109, 1132, 1142, 1148, 1161, 1166, 1185, 1203, 1214, 1221, 1236, 1260, 1272, 1286, 1295, 1303, 1313, 1317, 1338, 1339, 1351, 1369, 1390, 1394, 1407, 1413, 1416, 1420, 1471, 1482, 1488, 1491, 1493, 1504, 1508, 1509, 1525, 1583, 1663, 1726, 2168, 2938, 2991, 3024, 3036, 3037, 3042, 3044, 3047, 3059, 3068, 3071, 3093, 3095, 3120, 3132, 3261, 3282, 3464, 3549, 3567, 3609
Zero-point energy: 9.643 eV
Entropy at 298.15 K (vibrations below 60 cm^-1 counted as 60): 594.0 J/(mol K)
Rotational constants (GHz): 0.552, 0.143, 0.117

42
C#Cc1c[nH]c(NC(=O)[C@@H]2CCNC[C@@H]3CCS[C@H]3C2)c1
C 1.2445 -6.9326 3.2682
C 0.7308 -5.8664 3.0264
C 0.1438 -4.6075 2.7301
C -1.0536 -4.1331 3.2206
N -1.2563 -2.8854 2.6989
C -0.2117 -2.5631 1.8857
N -0.1514 -1.3402 1.2190
C -1.1247 -0.3878 1.2175
O -2.1503 -0.4795 1.8794
C -0.8117 0.7798 0.2990
C -1.7069 1.9737 0.6146
C -1.3422 3.2802 -0.0912
N -1.4021 3.2038 -1.5561
C -0.1142 3.2870 -2.2365
C 0.8164 2.1590 -1.8289
C 2.1519 2.1668 -2.5621
C 2.9292 0.9587 -2.0447
S 1.6826 -0.3465 -1.7592
C 0.2505 0.7595 -2.0485
C -0.9231 0.3250 -1.1726
C 0.6856 -3.6004 1.8719
H 1.6937 -7.8688 3.4867
H -1.7596 -4.5871 3.8905
H -2.0337 -2.2584 2.8333
H 0.6476 -1.1928 0.6183
H 0.2309 1.0376 0.5078
H -1.6900 2.1543 1.6914
H -2.7348 1.7095 0.3627
H -2.0474 4.0397 0.2498
H -0.3518 3.6185 0.2363
H -2.0050 3.9303 -1.9099
H 0.4047 4.2372 -2.0367
H -0.2985 3.2357 -3.3124
H 1.0449 2.2698 -0.7654
H 2.7082 3.0895 -2.3928
H 1.9792 2.0689 -3.6363
H 3.4269 1.1860 -1.1041
H 3.6683 0.5981 -2.7550
H -0.0420 0.6580 -3.0961
H -1.0015 -0.7629 -1.2290
H -1.8376 0.7337 -1.5947
H 1.6103 -3.6478 1.3245

### C#Cc1c[nH]c(NC(=O)[C@@H]2CCNC[C@H]3CCS[C@@H]3C2)c1, C16H21N3OS

Harmonic vibrations (cm^-1): 25, 35, 41, 78, 86, 105, 112, 134, 172, 174, 192, 205, 227, 252, 279, 308, 321, 347, 355, 364, 425, 454, 458, 477, 516, 524, 539, 555, 581, 614, 619, 636, 655, 660, 701, 710, 738, 752, 757, 778, 784, 788, 811, 828, 853, 861, 875, 925, 947, 959, 990, 994, 1010, 1018, 1034, 1051, 1071, 1086, 1108, 1132, 1143, 1149, 1159, 1172, 1176, 1210, 1216, 1248, 1251, 1263, 1269, 1292, 1298, 1304, 1321, 1325, 1339, 1341, 1366, 1371, 1386, 1396, 1407, 1407, 1408, 1426, 1475, 1480, 1491, 1496, 1498, 1504, 1508, 1518, 1532, 1588, 1667, 1716, 2168, 2976, 2992, 3015, 3032, 3042, 3050, 3053, 3063, 3069, 3075, 3077, 3087, 3095, 3105, 3127, 3259, 3283, 3461, 3466, 3536, 3600
Zero-point energy: 9.661 eV
Entropy at 298.15 K (vibrations below 60 cm^-1 counted as 60): 592.6 J/(mol K)
Rotational constants (GHz): 0.552, 0.131, 0.125

42
C#Cc1c[nH]c(NC(=O)[C@@H]2CCNC[C@H]3CCS[C@@H]3C2)c1
C -1.7289 -7.0258 0.4751
C -1.3806 -6.0096 -0.0773
C -0.9730 -4.8063 -0.7119
C -0.6729 -4.6535 -2.0484
N -0.3318 -3.3463 -2.2560
C -0.4084 -2.6677 -1.0772
N -0.1144 -1.3096 -0.9925
C 0.3550 -0.5391 -2.0085
O 0.5292 -0.9623 -3.1465
C 0.6702 0.8955 -1.6162
C 1.9941 0.9669 -0.8307
C 2.1265 0.1137 0.4220
N 0.9890 0.2744 1.3292
C 0.8925 1.6189 1.9196
C -0.3050 2.4173 1.4255
C -0.4385 3.7537 2.1458
C -1.6339 4.4735 1.5288
S -1.6605 3.9881 -0.2298
C -0.3127 2.7609 -0.0644
C -0.5751 1.5821 -1.0014
C -0.8037 -3.5316 -0.0863
H -2.0307 -7.9222 0.9559
H -0.6831 -5.3689 -2.8495
H -0.0358 -2.8907 -3.1054
H -0.1377 -0.8846 -0.0712
H 0.8744 1.3897 -2.5656
H 2.1849 2.0111 -0.5806
H 2.7969 0.6751 -1.5104
H 3.0744 0.3739 0.9104
H 2.1845 -0.9402 0.1496
H 1.0901 -0.3988 2.0760
H 0.7988 1.5196 3.0028
H 1.8152 2.1837 1.7389
H -1.2049 1.8233 1.6195
H -0.5690 3.6285 3.2217
H 0.4709 4.3387 1.9862
H -1.5552 5.5546 1.6089
H -2.5651 4.1540 1.9921
H 0.6175 3.2683 -0.3278
H -1.1831 1.9196 -1.8419
H -1.1935 0.8686 -0.4593
H -0.9666 -3.2962 0.9506